Tautomeric equilibria (computed, gas phase, 298.15 K, from a machine-learned potential, ±0.03 eV)

{"tautomer_a": "O=C(COc1ccccc1)C(=O)Cc1cccs1", "tautomer_b": "O=C(Cc1cccs1)C(O)=COc1ccccc1", "delta_h_a_to_b_ev": 0.013, "delta_g_a_to_b_ev": 0.011}
{"tautomer_a": "O=C(COc1ccccc1)C(=O)Cc1cccs1", "tautomer_b": "OC(=COc1ccccc1)C(O)=Cc1cccs1", "delta_h_a_to_b_ev": 0.330, "delta_g_a_to_b_ev": 0.326}
{"tautomer_a": "O=C(COc1ccccc1)C(=O)Cc1cccs1", "tautomer_b": "O=C(COc1ccccc1)C(O)=Cc1cccs1", "delta_h_a_to_b_ev": -0.067, "delta_g_a_to_b_ev": -0.064}
{"tautomer_a": "O=C(CS)C(=O)Cc1ccc(F)cc1", "tautomer_b": "O=C(C=S)C(O)Cc1ccc(F)cc1", "delta_h_a_to_b_ev": 0.564, "delta_g_a_to_b_ev": 0.591}
{"tautomer_a": "O=C(CS)C(=O)Cc1ccc(F)cc1", "tautomer_b": "O=C(CS)C(O)=Cc1ccc(F)cc1", "delta_h_a_to_b_ev": -0.030, "delta_g_a_to_b_ev": -0.011}
{"tautomer_a": "O=C(CS)C(=O)Cc1ccc(F)cc1", "tautomer_b": "O=C(Cc1ccc(F)cc1)C(O)=CS", "delta_h_a_to_b_ev": -0.038, "delta_g_a_to_b_ev": -0.007}
{"tautomer_a": "O=C(CS)C(=O)Cc1ccc(F)cc1", "tautomer_b": "OC(=Cc1ccc(F)cc1)C(O)C=S", "delta_h_a_to_b_ev": 0.692, "delta_g_a_to_b_ev": 0.733}
{"tautomer_a": "O=C(C[SiH3])C(=O)Cc1ccc([N+](=O)[O-])cc1", "tautomer_b": "O=[N+]([O-])c1ccc(C=C(O)C(O)=C[SiH3])cc1", "delta_h_a_to_b_ev": 0.573, "delta_g_a_to_b_ev": 0.587}
{"tautomer_a": "O=C(C[SiH3])C(=O)Cc1ccc([N+](=O)[O-])cc1", "tautomer_b": "O=C(C[SiH3])C(O)=Cc1ccc([N+](=O)[O-])cc1", "delta_h_a_to_b_ev": -0.031, "delta_g_a_to_b_ev": -0.012}
{"tautomer_a": "O=C(C[SiH3])C(=O)Cc1ccc([N+](=O)[O-])cc1", "tautomer_b": "O=C(Cc1ccc([N+](=O)[O-])cc1)C(O)=C[SiH3]", "delta_h_a_to_b_ev": 0.208, "delta_g_a_to_b_ev": 0.214}
{"tautomer_a": "O=C(Cc1ccc(Cl)cc1)C(=O)CC1CC1", "tautomer_b": "O=C(C=C1CC1)C(O)Cc1ccc(Cl)cc1", "delta_h_a_to_b_ev": 0.751, "delta_g_a_to_b_ev": 0.765}
{"tautomer_a": "O=C(Cc1ccc(Cl)cc1)C(=O)CC1CC1", "tautomer_b": "O=C(CC1=CC1)C(O)Cc1ccc(Cl)cc1", "delta_h_a_to_b_ev": 1.504, "delta_g_a_to_b_ev": 1.509}
{"tautomer_a": "O=C(Cc1ccc(Cl)cc1)C(=O)CC1CC1", "tautomer_b": "O=C(Cc1ccc(Cl)cc1)C(O)=CC1CC1", "delta_h_a_to_b_ev": 0.068, "delta_g_a_to_b_ev": 0.078}
{"tautomer_a": "O=C(Cc1ccc(Cl)cc1)C(=O)CC1CC1", "tautomer_b": "OC(CC1=CC1)=C(O)Cc1ccc(Cl)cc1", "delta_h_a_to_b_ev": 1.876, "delta_g_a_to_b_ev": 1.849}
{"tautomer_a": "O=C(Cc1ccc(Cl)cc1)C(=O)Cc1cccs1", "tautomer_b": "OC(=Cc1ccc(Cl)cc1)C(O)=Cc1cccs1", "delta_h_a_to_b_ev": 0.489, "delta_g_a_to_b_ev": 0.501}
{"tautomer_a": "O=C(Cc1ccc(Cl)cc1)C(=O)Cc1cccs1", "tautomer_b": "O=C(Cc1cccs1)C(O)=Cc1ccc(Cl)cc1", "delta_h_a_to_b_ev": 0.055, "delta_g_a_to_b_ev": 0.070}
{"tautomer_a": "O=C(Cc1ccc(Cl)cc1)C(=O)Cc1cccs1", "tautomer_b": "O=C(Cc1ccc(Cl)cc1)C(O)=Cc1cccs1", "delta_h_a_to_b_ev": -0.006, "delta_g_a_to_b_ev": 0.013}
{"tautomer_a": "O=C(Cc1ccc(F)cc1)C(=O)Cc1ccco1", "tautomer_b": "O=C(Cc1ccco1)C(O)=Cc1ccc(F)cc1", "delta_h_a_to_b_ev": 0.000, "delta_g_a_to_b_ev": 0.021}
{"tautomer_a": "O=C(Cc1ccc(F)cc1)C(=O)Cc1ccco1", "tautomer_b": "OC(=Cc1ccc(F)cc1)C(O)=Cc1ccco1", "delta_h_a_to_b_ev": 0.307, "delta_g_a_to_b_ev": 0.339}
{"tautomer_a": "O=C(Cc1ccc(F)cc1)C(=O)Cc1ccco1", "tautomer_b": "O=C(Cc1ccc(F)cc1)C(O)=Cc1ccco1", "delta_h_a_to_b_ev": -0.078, "delta_g_a_to_b_ev": -0.046}
{"tautomer_a": "O=C(Cc1cccs1)C(=O)CC(F)F", "tautomer_b": "OC(=Cc1cccs1)C(O)=CC(F)F", "delta_h_a_to_b_ev": 0.463, "delta_g_a_to_b_ev": 0.494}
{"tautomer_a": "O=C(Cc1cccs1)C(=O)CC(F)F", "tautomer_b": "O=C(CC(F)F)C(O)=Cc1cccs1", "delta_h_a_to_b_ev": -0.149, "delta_g_a_to_b_ev": -0.121}
{"tautomer_a": "O=C(Cc1cccs1)C(=O)CC(F)F", "tautomer_b": "O=C(Cc1cccs1)C(O)=CC(F)F", "delta_h_a_to_b_ev": 0.159, "delta_g_a_to_b_ev": 0.178}
{"tautomer_a": "O=C(Cc1cccs1)C(=O)CC1CO1", "tautomer_b": "OC(=Cc1cccs1)C(O)=CC1CO1", "delta_h_a_to_b_ev": 0.277, "delta_g_a_to_b_ev": 0.331}
{"tautomer_a": "O=C(Cc1cccs1)C(=O)CC1CO1", "tautomer_b": "O=C(Cc1cccs1)C(O)=CC1CO1", "delta_h_a_to_b_ev": 0.042, "delta_g_a_to_b_ev": 0.072}
{"tautomer_a": "O=C(Cc1cccs1)C(=O)CC1CO1", "tautomer_b": "O=C(CC1CO1)C(O)=Cc1cccs1", "delta_h_a_to_b_ev": -0.158, "delta_g_a_to_b_ev": -0.114}
{"tautomer_a": "O=C(Cc1ccncc1)C(=O)CC(F)(F)F", "tautomer_b": "O=C(Cc1ccncc1)C(O)=CC(F)(F)F", "delta_h_a_to_b_ev": 0.220, "delta_g_a_to_b_ev": 0.234}
{"tautomer_a": "O=C(Cc1ccncc1)C(=O)CC(F)(F)F", "tautomer_b": "O=C(CC(F)(F)F)C(O)=Cc1ccncc1", "delta_h_a_to_b_ev": -0.040, "delta_g_a_to_b_ev": -0.012}
{"tautomer_a": "O=C(Cc1ccncc1)C(=O)CC(F)(F)F", "tautomer_b": "O=C(C=C1C=CNC=C1)C(O)=CC(F)(F)F", "delta_h_a_to_b_ev": 0.659, "delta_g_a_to_b_ev": 0.698}
{"tautomer_a": "O=C(Cc1ccncc1)C(=O)CC(F)(F)F", "tautomer_b": "O=C(C=C1C=CNC=C1)C(=O)CC(F)(F)F", "delta_h_a_to_b_ev": 0.284, "delta_g_a_to_b_ev": 0.291}
{"tautomer_a": "O=C(Cc1ccncc1)C(=O)Cc1ccncc1", "tautomer_b": "O=C(C=C1C=CNC=C1)C(=O)C=C1C=CNC=C1", "delta_h_a_to_b_ev": 0.948, "delta_g_a_to_b_ev": 0.947}
{"tautomer_a": "O=C(Cc1ccncc1)C(=O)Cc1ccncc1", "tautomer_b": "O=C(C=C1C=CNC=C1)C(=O)Cc1ccncc1", "delta_h_a_to_b_ev": 0.436, "delta_g_a_to_b_ev": 0.419}
{"tautomer_a": "O=C(Cc1ccncc1)C(=O)Cc1ccncc1", "tautomer_b": "OC(=Cc1ccncc1)C(O)=Cc1ccncc1", "delta_h_a_to_b_ev": 0.536, "delta_g_a_to_b_ev": 0.529}
{"tautomer_a": "O=C(Cc1ccncc1)C(=O)Cc1ccncc1", "tautomer_b": "O=C(Cc1ccncc1)C(O)=Cc1ccncc1", "delta_h_a_to_b_ev": 0.089, "delta_g_a_to_b_ev": 0.073}
{"tautomer_a": "O=C(O)CC(=O)C(=O)CC1CC1", "tautomer_b": "O=C(O)CC(=O)C(O)=CC1CC1", "delta_h_a_to_b_ev": 0.034, "delta_g_a_to_b_ev": 0.046}
{"tautomer_a": "O=C(O)CC(=O)C(=O)CC1CC1", "tautomer_b": "O=C(O)CC(O)C(=O)CC1=CC1", "delta_h_a_to_b_ev": 1.407, "delta_g_a_to_b_ev": 1.393}
{"tautomer_a": "O=C(O)CC(=O)C(=O)CC1CC1", "tautomer_b": "O=C(O)C=C(O)C(O)C=C1CC1", "delta_h_a_to_b_ev": 0.867, "delta_g_a_to_b_ev": 0.901}
{"tautomer_a": "O=C(O)CC(=O)C(=O)CC1CC1", "tautomer_b": "O=C(O)CC(O)C(=O)C=C1CC1", "delta_h_a_to_b_ev": 0.716, "delta_g_a_to_b_ev": 0.730}
{"tautomer_a": "O=C(O)CC(=O)C(=O)CCCl", "tautomer_b": "O=C(O)C=C(O)C(=O)CCCl", "delta_h_a_to_b_ev": -0.129, "delta_g_a_to_b_ev": -0.075}
{"tautomer_a": "O=C(O)CC(=O)C(=O)CCCl", "tautomer_b": "O=C(O)C=C(O)C(O)=CCCl", "delta_h_a_to_b_ev": 0.172, "delta_g_a_to_b_ev": 0.230}
{"tautomer_a": "O=C(O)CC(=O)C(=O)CCCl", "tautomer_b": "O=C(O)CC(=O)C(O)=CCCl", "delta_h_a_to_b_ev": 0.163, "delta_g_a_to_b_ev": 0.194}
{"tautomer_a": "O=C(O)CC(=O)C(=O)CCCl", "tautomer_b": "O=C(C=C(O)O)C(O)=CCCl", "delta_h_a_to_b_ev": 0.338, "delta_g_a_to_b_ev": 0.407}